**Computed bonds broken and formed (gas phase, 298.15 K, bond dissociation enthalpies in kJ/mol, ±2 kJ/mol)**

COc1nccs1 + OO (hydrogen peroxide) → COc1nc(O)cs1 + O (water)
Broken: C-H in COc1nccs1 478.5, O-O in OO (hydrogen peroxide) 209.5
Formed: C-O in COc1nc(O)cs1 480.7, H-O in O (water) 496.4
ΔH = 688.0 - 977.1 = -289.1 kJ/mol